# Computed tautomeric equilibria (isolated molecules, 298.15 K, from a machine-learned potential, ±1.7 kJ/mol)

tautomer A: tautomer B, ΔH (A to B) (kJ/mol), ΔG (A to B) (kJ/mol), B at equilibrium (%)
- NC1CCC(=O)C(F)C1: NC1CCC(O)=C(F)C1, 29, 28, <1
- NC1CCC(=O)C(F)C1: NC1CC=C(O)C(F)C1, 32, 31, <1
- NC1CCC(=O)C(O)C1: NC1CCC(O)=C(O)C1, 39, 37, <1
- NC1CCC(=O)C(O)C1: NC1C=C(O)C(O)CC1, 51, 50, <1
- NC1CCC(=O)C(O)C1: NC1CCC(O)C(=O)C1, -1, -2, 65
- NC1CCC(=O)C(O)C1: NC1CC=C(O)C(O)C1, 50, 49, <1
- NC1CCC(=O)C(S)C1: NC1CC=C(O)C(S)C1, 36, 37, <1
- NC1CCC(=O)C(S)C1: NC1CCC(O)=C(S)C1, 19, 19, <1
- NC1CCC(=O)C(S)C1: NC1C=C(S)C(O)CC1, 54, 53, <1
- NC1CCC(=O)C(S)C1: NC1CCC(O)C(=S)C1, 34, 36, <1